Electron affinities of radicals (calculated, isolated molecules, 298.15 K, ±2 kJ/mol)

{"radical": "[NH]c1ccc(N2CC2)cc1", "anion": "[NH-]c1ccc(N2CC2)cc1", "electron_affinity_kj_per_mol": 139}
{"radical": "[O]C(=O)CC1CN1B(O)O", "anion": "O=C([O-])CC1CN1B(O)O", "electron_affinity_kj_per_mol": 390}
{"radical": "O=C(O)[CH]C1CN1B(O)O", "anion": "O=C(O)[CH-]C1CN1B(O)O", "electron_affinity_kj_per_mol": 216}
{"radical": "[O]B(O)N1CC1CC(=O)O", "anion": "O=C(O)CC1CN1B([O-])O", "electron_affinity_kj_per_mol": 363}
{"radical": "O=C[C]1CN1C1CCC1", "anion": "O=C[C-]1CN1C1CCC1", "electron_affinity_kj_per_mol": 158}
{"radical": "O=C[C]1CN1CF", "anion": "O=C[C-]1CN1CF", "electron_affinity_kj_per_mol": 181}